Computed conformers (isolated molecules, atoms numbered as in the SMILES, hydrogens last, from a machine-learned potential, ±0.4 kJ/mol)

C=CCC[C@@H](C=O)OC:

| conformer | shape | ΔE (kJ/mol) |
| --- | --- | --- |
| 1 | C1-C2-C3-C4 117°; C2-C3-C4-C5 176°; C3-C4-C5-C6 177°; C4-C5-C6-O7 -90°; C4-C5-O8-C9 168° | 0.0 |
| 2 | C1-C2-C3-C4 -114°; C2-C3-C4-C5 67°; C3-C4-C5-C6 70°; C4-C5-C6-O7 -91°; C4-C5-O8-C9 169° | 0.1 |
| 3 | C1-C2-C3-C4 0°; C2-C3-C4-C5 179°; C3-C4-C5-C6 177°; C4-C5-C6-O7 -90°; C4-C5-O8-C9 168° | 1.0 |
| 4 | C1-C2-C3-C4 -9°; C2-C3-C4-C5 -72°; C3-C4-C5-C6 175°; C4-C5-C6-O7 -82°; C4-C5-O8-C9 166° | 1.8 |
| 5 | C1-C2-C3-C4 118°; C2-C3-C4-C5 177°; C3-C4-C5-C6 68°; C4-C5-C6-O7 -96°; C4-C5-O8-C9 170° | 2.1 |

C=CCC[C@@H](C=O)Oc1ccccc1:

| conformer | shape | ΔE (kJ/mol) |
| --- | --- | --- |
| 1 | C1-C2-C3-C4 111°; C2-C3-C4-C5 -62°; C3-C4-C5-C6 180°; C4-C5-C6-O7 -79°; C4-C5-O8-C9 166° | 0.0 |
| 2 | C1-C2-C3-C4 117°; C2-C3-C4-C5 177°; C3-C4-C5-C6 177°; C4-C5-C6-O7 -81°; C4-C5-O8-C9 167° | 3.5 |
| 3 | C1-C2-C3-C4 -119°; C2-C3-C4-C5 -176°; C3-C4-C5-C6 -61°; C4-C5-C6-O7 -74°; C4-C5-O8-C9 170° | 5.9 |
| 4 | C1-C2-C3-C4 105°; C2-C3-C4-C5 57°; C3-C4-C5-C6 63°; C4-C5-C6-O7 -88°; C4-C5-O8-C9 170° | 6.8 |
| 5 | C1-C2-C3-C4 -1°; C2-C3-C4-C5 180°; C3-C4-C5-C6 -67°; C4-C5-C6-O7 -42°; C4-C5-O8-C9 76° | 9.3 |

C=CCC[C@@H](C=O)c1ccco1:

| conformer | shape | ΔE (kJ/mol) |
| --- | --- | --- |
| 1 | C1-C2-C3-C4 119°; C2-C3-C4-C5 -63°; C3-C4-C5-C6 175°; C4-C5-C6-O7 -6°; C4-C5-C8-C9 120° | 0.0 |
| 2 | C1-C2-C3-C4 -118°; C2-C3-C4-C5 64°; C3-C4-C5-C6 71°; C4-C5-C6-O7 3°; C4-C5-C8-C9 120° | 3.6 |
| 3 | C1-C2-C3-C4 -119°; C2-C3-C4-C5 -179°; C3-C4-C5-C6 173°; C4-C5-C6-O7 -2°; C4-C5-C8-C9 -55° | 6.3 |
| 4 | C1-C2-C3-C4 118°; C2-C3-C4-C5 -61°; C3-C4-C5-C6 174°; C4-C5-C6-O7 -100°; C4-C5-C8-C9 -29° | 6.8 |
| 5 | C1-C2-C3-C4 -115°; C2-C3-C4-C5 -178°; C3-C4-C5-C6 71°; C4-C5-C6-O7 7°; C4-C5-C8-C9 -49° | 7.9 |

C=CCC[C@@H](N)C=O:

| conformer | shape | ΔE (kJ/mol) |
| --- | --- | --- |
| 1 | C1-C2-C3-C4 -118°; C2-C3-C4-C5 -174°; C3-C4-C5-N6 66°; C4-C5-N6-H17 -172°; C4-C5-C7-O8 -117° | 0.0 |
| 2 | C1-C2-C3-C4 118°; C2-C3-C4-C5 -180°; C3-C4-C5-N6 64°; C4-C5-N6-H17 -177°; C4-C5-C7-O8 -119° | 0.4 |
| 3 | C1-C2-C3-C4 109°; C2-C3-C4-C5 58°; C3-C4-C5-N6 57°; C4-C5-N6-H17 179°; C4-C5-C7-O8 -119° | 0.9 |
| 4 | C1-C2-C3-C4 115°; C2-C3-C4-C5 -74°; C3-C4-C5-N6 -58°; C4-C5-N6-H17 -88°; C4-C5-C7-O8 -142° | 2.2 |
| 5 | C1-C2-C3-C4 0°; C2-C3-C4-C5 -178°; C3-C4-C5-N6 -59°; C4-C5-N6-H17 -166°; C4-C5-C7-O8 -120° | 3.2 |

CC#C[C@@H](C)C=O:

| conformer | shape | ΔE (kJ/mol) |
| --- | --- | --- |
| 1 | C3-C4-C6-O7 -133° | 0.0 |
| 2 | C3-C4-C6-O7 -2° | 7.1 |

CC#C[C@@H](C=O)CBr:

| conformer | shape | ΔE (kJ/mol) |
| --- | --- | --- |
| 1 | C3-C4-C5-O6 130°; C3-C4-C7-Br8 67° | 0.0 |
| 2 | C3-C4-C5-O6 111°; C3-C4-C7-Br8 167° | 0.8 |
| 3 | C3-C4-C5-O6 159°; C3-C4-C7-Br8 -58° | 2.3 |
| 4 | C3-C4-C5-O6 3°; C3-C4-C7-Br8 172° | 7.4 |
| 5 | C3-C4-C5-O6 -14°; C3-C4-C7-Br8 -67° | 8.4 |